Deprotonation enthalpies, calculated (gas phase, 298.15 K, machine-learned potential, ±2 kJ/mol)

CC(=O)OC(Br)CCOc1ccccc1:

| ion formed | atom | deprotonation enthalpy (kJ/mol) |
| --- | --- | --- |
| [CH2-]C(=O)OC(Br)CCOc1ccccc1 | C | 1485.5 |

C=NCC#N:

| ion formed | atom | deprotonation enthalpy (kJ/mol) |
| --- | --- | --- |
| C=N[CH-]C#N | C | 1477.1 |

CP(C)C1=CC(S(C)(=O)=O)C1:

| ion formed | atom | deprotonation enthalpy (kJ/mol) |
| --- | --- | --- |
| CP(C)C1=C[C-](S(C)(=O)=O)C1 | C | 1502.0 |
| [CH2-]S(=O)(=O)C1C=C(P(C)C)C1 | C | 1523.9 |

CN(CF)c1onc(C(N)=O)c1C(F)(F)F:

| ion formed | atom | deprotonation enthalpy (kJ/mol) |
| --- | --- | --- |
| CN(CF)c1onc(C([NH-])=O)c1C(F)(F)F | N | 1460.3 |

CS(=O)C=CC=CC(C)(C)C:

| ion formed | atom | deprotonation enthalpy (kJ/mol) |
| --- | --- | --- |
| [CH2-]S(=O)C=CC=CC(C)(C)C | C | 1555.2 |

C=Cc1cccc(C=CCOC(C)=O)c1:

| ion formed | atom | deprotonation enthalpy (kJ/mol) |
| --- | --- | --- |
| C=Cc1cccc(C=CCOC([CH2-])=O)c1 | C | 1529.6 |